## Effects of one substituent (computed, gas phase, 298.15 K, from a machine-learned potential, ±0.5 kcal/mol)

### Bond dissociation enthalpy

| substituent | molecule | product | bond dissociation enthalpy (kcal/mol) |
| --- | --- | --- | --- |
| 4-cyanophenyl | N#Cc1ccc(CC(=O)NCB(O)O)cc1 | N#Cc1ccc([CH]C(=O)NCB(O)O)cc1 + [H] | 85.4 |
| 4-fluorophenyl | O=C(Cc1ccc(F)cc1)NCB(O)O | O=C([CH]c1ccc(F)cc1)NCB(O)O + [H] | 87.3 |
| 4-methoxyphenyl | COc1ccc(CC(=O)NCB(O)O)cc1 | COc1ccc([CH]C(=O)NCB(O)O)cc1 + [H] | 88.3 |
| methylthio | CSCC(=O)NCB(O)O | CS[CH]C(=O)NCB(O)O + [H] | 89.1 |
| acetoxy | CC(=O)OCC(=O)NCB(O)O | CC(=O)O[CH]C(=O)NCB(O)O + [H] | 92.1 |
| oxiranyl | O=C(CC1CO1)NCB(O)O | O=C([CH]C1CO1)NCB(O)O + [H] | 92.3 |
| propargyl | C#CCCC(=O)NCB(O)O | C#CC[CH]C(=O)NCB(O)O + [H] | 95.1 |
| H | CC(=O)NCB(O)O | [CH2]C(=O)NCB(O)O + [H] | 98.5 |

| substituent | molecule | product | bond dissociation enthalpy (kcal/mol) |
| --- | --- | --- | --- |
| isopropyl | CC(C)c1cnc(C2CC2)cn1 | CC(C)c1cnc(C2CC2)[c]n1 + [H] | 106.5 |
| cyclopropyl | c1nc(C2CC2)cnc1C1CC1 | [c]1nc(C2CC2)cnc1C1CC1 + [H] | 106.7 |
| methoxycarbonyl | COC(=O)c1cnc(C2CC2)cn1 | COC(=O)c1cnc(C2CC2)[c]n1 + [H] | 107.0 |
| acetamido | CC(=O)Nc1cnc(C2CC2)cn1 | CC(=O)Nc1cnc(C2CC2)[c]n1 + [H] | 107.7 |
| trifluoromethyl | FC(F)(F)c1cnc(C2CC2)cn1 | FC(F)(F)c1cnc(C2CC2)[c]n1 + [H] | 107.8 |
| hydroxymethyl | OCc1cnc(C2CC2)cn1 | OCc1cnc(C2CC2)[c]n1 + [H] | 107.8 |
| methylsulfonyl | CS(=O)(=O)c1cnc(C2CC2)cn1 | CS(=O)(=O)c1cnc(C2CC2)[c]n1 + [H] | 108.1 |
| hydroxy | Oc1cnc(C2CC2)cn1 | Oc1cnc(C2CC2)[c]n1 + [H] | 108.4 |

### Opening of the epoxide with water with O

| substituent | molecule | product | reaction enthalpy (kcal/mol) |
| --- | --- | --- | --- |
| chloro | ClC1CO1 | OCC(O)Cl | -27.6 |
| methoxy | COC1CO1 | COC(O)CO | -26.8 |
| methoxycarbonyl | COC(=O)C1CO1 | COC(=O)C(O)CO | -26.3 |
| propargyl | C#CCC1CO1 | C#CCC(O)CO | -23.9 |
| carbamoyl | NC(=O)C1CO1 | NC(=O)C(O)CO | -23.9 |
| hydroxymethyl | OCC1CO1 | OCC(O)CO | -23.2 |
| 4-methoxyphenyl | COc1ccc(C2CO2)cc1 | COc1ccc(C(O)CO)cc1 | -22.0 |
| 4-pyridyl | c1cc(C2CO2)ccn1 | OCC(O)c1ccncc1 | -21.8 |